**Calculated conformers (isolated molecules, atoms numbered as in the SMILES, hydrogens last, ±0.4 kJ/mol)**

COc1cc(Oc2ccccc2)[nH]c1C(=O)OCCN:

conformer: shape | relative energy (kJ/mol)
1: C1-O2-C3-C4 -2°; C4-C5-O6-C7 93°; C5-O6-C7-C8 179°; N13-C14-C15-O16 -2°; C14-C15-O17-C18 177° | 0.0
2: C1-O2-C3-C4 2°; C4-C5-O6-C7 86°; C5-O6-C7-C8 8°; N13-C14-C15-O16 3°; C14-C15-O17-C18 -177° | 2.5
3: C1-O2-C3-C4 1°; C4-C5-O6-C7 3°; C5-O6-C7-C8 -95°; N13-C14-C15-O16 2°; C14-C15-O17-C18 -174° | 3.1
4: C1-O2-C3-C4 -2°; C4-C5-O6-C7 -15°; C5-O6-C7-C8 120°; N13-C14-C15-O16 0°; C14-C15-O17-C18 -179° | 6.5
5: C1-O2-C3-C4 -2°; C4-C5-O6-C7 -14°; C5-O6-C7-C8 117°; N13-C14-C15-O16 0°; C14-C15-O17-C18 -175° | 8.4

COc1cc(Oc2cnon2)cc(S(C)(=O)=O)c1[Si](C)(C)C:

1: C1-O2-C3-C4 -5°; C4-C5-O6-C7 9°; C5-O6-C7-C8 -175°; C12-C13-S14-C15 95°; C13-C18-Si19-C20 36° | 0.0
2: C1-O2-C3-C4 -3°; C4-C5-O6-C7 133°; C5-O6-C7-C8 170°; C12-C13-S14-C15 90°; C13-C18-Si19-C20 40° | 1.3
3: C1-O2-C3-C4 -5°; C4-C5-O6-C7 -154°; C5-O6-C7-C8 43°; C12-C13-S14-C15 91°; C13-C18-Si19-C20 38° | 4.2
4: C1-O2-C3-C4 -1°; C4-C5-O6-C7 -7°; C5-O6-C7-C8 179°; C12-C13-S14-C15 -108°; C13-C18-Si19-C20 119° | 4.5
5: C1-O2-C3-C4 6°; C4-C5-O6-C7 155°; C5-O6-C7-C8 176°; C12-C13-S14-C15 29°; C13-C18-Si19-C20 99° | 7.2

COc1cc(P(C)C)c(S)cc1O:

1: C1-O2-C3-C4 -2°; C4-C5-P6-C7 2°; C5-C9-S10-H24 26°; C11-C12-O13-H26 179° | 0.0
2: C1-O2-C3-C4 0°; C4-C5-P6-C7 -46°; C5-C9-S10-H24 -3°; C11-C12-O13-H26 -180° | 2.1
3: C1-O2-C3-C4 2°; C4-C5-P6-C7 -36°; C5-C9-S10-H24 -7°; C11-C12-O13-H26 -180° | 2.5

COc1cc(P(C)C)cc(SC)c1Oc1ccccc1:

1: C1-O2-C3-C4 -3°; C4-C5-P6-C7 -175°; C9-C10-S11-C12 -121°; C10-C13-O14-C15 110°; C13-O14-C15-C16 164° | 0.0
2: C1-O2-C3-C4 2°; C4-C5-P6-C7 104°; C9-C10-S11-C12 121°; C10-C13-O14-C15 -108°; C13-O14-C15-C16 -165° | 0.1
3: C1-O2-C3-C4 2°; C4-C5-P6-C7 -76°; C9-C10-S11-C12 122°; C10-C13-O14-C15 -102°; C13-O14-C15-C16 -173° | 0.1
4: C1-O2-C3-C4 2°; C4-C5-P6-C7 -12°; C9-C10-S11-C12 121°; C10-C13-O14-C15 -108°; C13-O14-C15-C16 -166° | 1.4
5: C1-O2-C3-C4 1°; C4-C5-P6-C7 -173°; C9-C10-S11-C12 71°; C10-C13-O14-C15 87°; C13-O14-C15-C16 9° | 4.8

COc1cc([P@@](C)CCN)c(NC(C)=O)[nH]1:

1: C1-O2-C3-C4 0°; C4-C5-P6-C7 -53°; C5-P6-C8-C9 67°; P6-C8-C9-N10 -179°; C8-C9-N10-H28 175°; hydrogen bond N16-H···O15 2.04 Å | 0.0
2: C1-O2-C3-C4 0°; C4-C5-P6-C7 -52°; C5-P6-C8-C9 70°; P6-C8-C9-N10 178°; C8-C9-N10-H28 -179°; hydrogen bond N16-H···O15 2.04 Å | 0.1
3: C1-O2-C3-C4 1°; C4-C5-P6-C7 -53°; C5-P6-C8-C9 -177°; P6-C8-C9-N10 179°; C8-C9-N10-H28 -179°; hydrogen bond N16-H···O15 2.04 Å | 3.3
4: C1-O2-C3-C4 -165°; C4-C5-P6-C7 -54°; C5-P6-C8-C9 67°; P6-C8-C9-N10 180°; C8-C9-N10-H28 176°; hydrogen bond N16-H···O15 1.99 Å | 13.2

COc1cc(S(=O)(=O)NC(F)F)c2ccc(S(C)(=O)=O)cc2c1:

1: C1-O2-C3-C4 180°; C4-C5-S6-O7 3°; C5-S6-N9-C10 72°; S6-N9-C10-F11 -84°; C15-C16-S17-C18 82° | 0.0
2: C1-O2-C3-C4 180°; C4-C5-S6-O7 1°; C5-S6-N9-C10 71°; S6-N9-C10-F11 158°; C15-C16-S17-C18 -83° | 0.4
3: C1-O2-C3-C4 180°; C4-C5-S6-O7 -111°; C5-S6-N9-C10 -94°; S6-N9-C10-F11 -126°; C15-C16-S17-C18 -79° | 6.0
4: C1-O2-C3-C4 -180°; C4-C5-S6-O7 -2°; C5-S6-N9-C10 126°; S6-N9-C10-F11 100°; C15-C16-S17-C18 -80° | 6.4